Reaction energies, calculated (isolated molecules, 298.15 K, machine-learned potential, ±0.03 eV)

reaction: reaction enthalpy (eV) | ΔG (eV)
- CN(C)C1CCC(F)CC1c1ccccc1 + O[N+](=O)[O-] = CN(C)C1CCC(F)CC1c1cccc([N+](=O)[O-])c1 + O: -1.378 | -1.304
- NC(Cc1cccs1)c1ccco1 + ClCl = NC(Cc1cccs1)c1occc1Cl + Cl: -1.148 | -1.108
- Fc1ccc2cc(F)oc2c1 + O[N+](=O)[O-] = O=[N+]([O-])c1cc(F)cc2oc(F)cc12 + O: -1.243 | -1.181